# Calculated isomers of C11H19BrClN3O (isolated molecules, 298.15 K, machine-learned potential, ±0.3 kcal/mol)

| isomer | enthalpy above the lowest of these (kcal/mol) |
| --- | --- |
| CN(C)[C@]12N[C@H](Cl)C[C@@]1(C)C[C@@]1(Br)OCN[C@@H]21 | 0.0 |
| CN(C)[C@]12N[C@H](Cl)C[C@]1(C)C[C@]1(Br)OCN[C@@H]12 | 19.9 |
| CN(C)[C@]12N[C@@H](Cl)C[C@]1(C)C[C@]1(Br)OCN[C@@H]12 | 20.9 |
| CN(C)[C@]12N[C@H](Cl)C[C@]1(C)C[C@@]1(Br)OCN[C@@H]21 | 21.8 |